Tautomers (calculated, isolated molecules, 298.15 K, machine-learned potential, ±0.016 eV)

tautomer A,tautomer B,ΔH (A to B) (eV),ΔG (A to B) (eV),B at equilibrium (%)
C#CC(O)CC(C)=O,C#CC(O)CC(=C)O,0.514,0.525,<1
C#CC(O)CC(C)=O,C#CC(O)C=C(C)O,0.429,0.438,<1